# Reaction energies, computed (gas phase, 298.15 K, ±2 kJ/mol)

reaction: type | heat of reaction (kJ/mol)
- CC(=O)OCC(S)Br = CC(=O)OC=CS + hydrogen bromide, Br: loss of hydrogen bromide | 57
- CC(=O)OCC(S)Br + water, O = acetic acid, CC(=O)O + OCC(S)Br: hydrolysis of the C(=O)-O bond | 7
- CC(=O)OCC(S)Br + ammonia, N = CC(=O)OCC(N)S + hydrogen bromide, Br: exchange of bromine for amino | 1
- CC(=O)OCC(S)Br + chlorine, ClCl = CC(=O)OC(Cl)C(S)Br + hydrogen chloride, Cl: chlorination of a saturated carbon | -118
- FC(F)(F)C1CS1 + hydrogen peroxide, OO = O=S1CC1C(F)(F)F + water, O: oxidation of the sulfur atom with hydrogen peroxide | -202
- FC(F)(F)C1CS1 + chlorine, ClCl = FC(F)(F)C1SC1Cl + hydrogen chloride, Cl: chlorination of a saturated carbon | -107
- FC(F)(F)C1CS1 + chlorine, ClCl = FC(F)(F)C1(Cl)CS1 + hydrogen chloride, Cl: chlorination of a saturated carbon | -100
- FC(F)(F)C1CS1 + methane, C = CC1CS1 + fluoroform, FC(F)F: exchange of groups with methane | 20
- methylphosphonic acid, CP(=O)(O)O + chlorine, ClCl = O=P(O)(O)CCl + hydrogen chloride, Cl: chlorination of a saturated carbon | -89
- NNc1ncns1 + chlorine, ClCl = NNc1nc(Cl)ns1 + hydrogen chloride, Cl: chlorination of the aromatic ring | -115
- NNc1ncns1 + nitric acid, O[N+](=O)[O-] = NNc1nc([N+](=O)[O-])ns1 + water, O: nitration of the aromatic ring with nitric acid | -97
- O=C(Br)C=CCO + methane, C = allyl alcohol, C=CCO + CC(=O)Br: exchange of groups with methane | 22
- O=C(Br)C=CCO + hydrogen chloride, Cl = O=C(Br)C(Cl)CCO: addition of hydrogen chloride to the C=C bond | -42
- O=C(Br)C=CCO + hydrogen bromide, Br = O=C(Br)C(Br)CCO: addition of hydrogen bromide to the C=C bond | -54
- O=C(Br)C=CCO + water, O = O=C(Br)C(O)CCO: addition of water to the C=C bond | -42
- CCOC(=O)CC(=O)O + methane, C = ethane, CC + COC(=O)CC(=O)O: exchange of groups with methane | 24
- CCOC(=O)CC(=O)O = ethyl acetate, CCOC(C)=O + carbon dioxide, O=C=O: loss of carbon dioxide | -41
- CCOC(=O)CC(=O)O + chlorine, ClCl = O=C(O)CC(=O)OCCCl + hydrogen chloride, Cl: chlorination of a saturated carbon | -112
- CCOC(=O)CC(=O)O + methane, C = propionic acid, CCC(=O)O + CCOC=O: exchange of groups with methane | 26